## Calculated reaction energies (gas phase, 298.15 K, ±0.8 kcal/mol)

| reaction | reaction enthalpy (kcal/mol) | ΔG (kcal/mol) | log10 K |
| --- | --- | --- | --- |
| CC(=O)CC(=O)NCOC(C)=O + CO → COC(C)(O)CC(=O)NCOC(C)=O | -12.6 | 1.6 | -1.2 |
| COP(=O)(O)OCc1ccc(N)cc1 + O[N+](=O)[O-] → COP(=O)(O)OCc1ccc(N)c([N+](=O)[O-])c1 + O | -32.0 | -30.2 | 22.2 |
| CC(CCCO)C(N)=O + ClCl → CC(CC(Cl)CO)C(N)=O + Cl | -29.8 | -30.0 | 22.0 |